**Calculated torsional profiles (isolated molecules, the rest relaxed at each angle, atoms numbered as in the SMILES, hydrogens last, ±0.004 eV)**

**O=C1C=C(c2ccco2)C(=O)O1**

C3-C4-C5-C6 angle (degrees),energy (eV)
-120,0.246
-60,0.284
0,0.184
60,0.284
120,0.246
180,0.000

**O=[N+]([O-])/C=C/C=C/Cl**

C4-C5-C6-C7 angle (degrees),energy (eV)
-120,0.250
-60,0.182
0,0.162
60,0.182
120,0.250
180,0.000

**[C-]#[N+]CCC=C**

N2-C3-C4-C5 angle (degrees),energy (eV)
-120,0.151
-60,0.000
0,0.208
60,0.000
120,0.151
180,0.005